## Tautomers (computed, isolated molecules, 298.15 K, machine-learned potential, ±0.6 kcal/mol)

tautomer A: tautomer B | ΔH (A to B) (kcal/mol) | ΔG (A to B) (kcal/mol)
COOC(=O)CSC: COOC(O)=CSC | 21.8 | 21.1
COOC(=O)Cc1ccc(Cl)cc1: COOC(O)=Cc1ccc(Cl)cc1 | 18.0 | 17.8
COOC(=O)Cc1ccc(F)cc1: COOC(O)=Cc1ccc(F)cc1 | 18.2 | 17.9
COOC(=O)Cc1ccc(N)cc1: COOC(O)=Cc1ccc(N)cc1 | 18.4 | 18.0